Conformers (computed, isolated molecules, atoms numbered as in the SMILES, hydrogens last, from a machine-learned potential, ±0.1 kcal/mol)

C1COC[C@@H]2CCC[C@H]2OC1

conformer: shape, energy above the lowest (kcal/mol)
- 1: differs in other angles, 0.00
- 2: differs in other angles, 0.38
- 3: differs in other angles, 1.36
- 4: differs in other angles, 1.99
- 5: differs in other angles, 3.34

C=NCSC

- 1: C1-N2-C3-S4 -116°; N2-C3-S4-C5 -66°, 0.00
- 2: C1-N2-C3-S4 112°; N2-C3-S4-C5 177°, 2.25

FC(F)(F)[C@@H]1CC[C@@]2(Cl)CCN[C@@H]2C1

- 1: F1-C2-C5-C6 -58°; C2 on C5 equatorial; Cl9 on C8 axial; C10 on C8 equatorial; N12 on C13 equatorial, 0.00
- 2: F1-C2-C5-C6 -177°; C2 on C5 equatorial; Cl9 on C8 axial; C10 on C8 equatorial; N12 on C13 equatorial, 2.23